**Computed heats of reaction (isolated molecules, 298.15 K, from a machine-learned potential, ±0.03 eV)**

reaction: type, ΔH (eV), Gibbs energy of reaction (eV)
- Oc1ncc(S)cn1 + O[N+](=O)[O-] (nitric acid) -> O=[N+]([O-])c1nc(O)ncc1S + O (water): nitration of the aromatic ring with nitric acid, -1.053, -0.986